**Tautomeric equilibria (calculated, isolated molecules, 298.15 K, ±0.7 kcal/mol)**

| tautomer A | tautomer B | ΔH (A to B) (kcal/mol) | ΔG (A to B) (kcal/mol) |
| --- | --- | --- | --- |
| CC(C)(C)C1CCC(=C(N)O)C(C(C)(C)C)C1 | CC(C)(C)C1CCC(C(N)=O)C(C(C)(C)C)C1 | -24.2 | -24.7 |
| CC(C)(C)C1CCC(C(=N)O)C(C(C)(C)C)C1 | CC(C)(C)C1CCC(C(N)=O)C(C(C)(C)C)C1 | -12.3 | -12.8 |